Bonds broken and formed (computed, isolated molecules, 298.15 K, bond dissociation enthalpies in kcal/mol, from a machine-learned potential, ±0.6 kcal/mol)

CC#CC=NC(=O)CNC(C)=O + ClCl → Cl + CC#CC=NC(=O)CNC(=O)CCl: ΔH -25.2 kcal/mol
  broken: H-C in CC#CC=NC(=O)CNC(C)=O 98.6, Cl-Cl in ClCl 57.8
  formed: H-Cl in Cl 103.0, C-Cl in CC#CC=NC(=O)CNC(=O)CCl 78.6